**Reaction enthalpies from bond strengths, computed (gas phase, 298.15 K, bond dissociation enthalpies in kJ/mol, ±2 kJ/mol)**

CC(=O)c1cnccc1C1CC1 + chlorine, ClCl -> hydrogen chloride, Cl + CC(=O)c1cncc(Cl)c1C1CC1
Broken: H-C in CC(=O)c1cnccc1C1CC1 468.7, Cl-Cl in chlorine, ClCl 242.0
Formed: H-Cl in hydrogen chloride, Cl 431.1, C-Cl in CC(=O)c1cncc(Cl)c1C1CC1 392.1
ΔH = 710.7 - 823.2 = -112.5 kJ/mol